Reaction enthalpies from bond strengths, computed (isolated molecules, 298.15 K, bond dissociation enthalpies in kJ/mol, ±2 kJ/mol)

C=CC(OC(C)=N)C(=C)C + chlorine (ClCl) → C=CC(OC(=N)CCl)C(=C)C + hydrogen chloride (Cl); broken C-H in C=CC(OC(C)=N)C(=C)C 406.9, Cl-Cl in chlorine (ClCl) 242.0; formed C-Cl in C=CC(OC(=N)CCl)C(=C)C 326.9, H-Cl in hydrogen chloride (Cl) 431.1; ΔH 648.9 - 758.0 = -109.1 kJ/mol